**Conformers, calculated (gas phase, atoms numbered as in the SMILES, hydrogens last, from a machine-learned potential, ±0.004 eV)**

CC[C@@H]1Cc2ncncc2[C@H](Cc2ccnc(F)c2C#N)C1:

{"conformer": "1", "shape": "C1-C2-C3-C4 -61°; C10-C11-C12-C13 174°; C11-C12-C13-C14 102°", "energy_above_the_lowest_ev": 0.000}
{"conformer": "2", "shape": "C1-C2-C3-C4 -173°; C10-C11-C12-C13 -68°; C11-C12-C13-C14 82°", "energy_above_the_lowest_ev": 0.003}
{"conformer": "3", "shape": "C1-C2-C3-C4 -172°; C10-C11-C12-C13 173°; C11-C12-C13-C14 101°", "energy_above_the_lowest_ev": 0.003}
{"conformer": "4", "shape": "C1-C2-C3-C4 -61°; C10-C11-C12-C13 -67°; C11-C12-C13-C14 82°", "energy_above_the_lowest_ev": 0.005}
{"conformer": "5", "shape": "C1-C2-C3-C4 -171°; C10-C11-C12-C13 176°; C11-C12-C13-C14 -75°", "energy_above_the_lowest_ev": 0.017}

CC[C@@H]1Cc2nnoc2[C@@H](Cl)[C@H]1COc1cc(O)nnn1:

{"conformer": "1", "shape": "C1-C2-C3-C4 -55°; C10-C12-C13-O14 -49°; C12-C13-O14-C15 178°; C13-O14-C15-C16 -177°; C16-C17-O18-H35 180°", "energy_above_the_lowest_ev": 0.000}
{"conformer": "2", "shape": "C1-C2-C3-C4 67°; C10-C12-C13-O14 -51°; C12-C13-O14-C15 178°; C13-O14-C15-C16 -177°; C16-C17-O18-H35 180°", "energy_above_the_lowest_ev": 0.014}
{"conformer": "3", "shape": "C1-C2-C3-C4 59°; C10-C12-C13-O14 -151°; C12-C13-O14-C15 77°; C13-O14-C15-C16 178°; C16-C17-O18-H35 180°", "energy_above_the_lowest_ev": 0.039}
{"conformer": "4", "shape": "C1-C2-C3-C4 -146°; C10-C12-C13-O14 -52°; C12-C13-O14-C15 -81°; C13-O14-C15-C16 -179°; C16-C17-O18-H35 180°", "energy_above_the_lowest_ev": 0.050}
{"conformer": "5", "shape": "C1-C2-C3-C4 -57°; C10-C12-C13-O14 -149°; C12-C13-O14-C15 -176°; C13-O14-C15-C16 179°; C16-C17-O18-H35 -180°", "energy_above_the_lowest_ev": 0.070}

CC[C@@H]1Cc2nnoc2[C@H](Cl)[C@@H]1COc1cc(O)nnn1:

{"conformer": "1", "shape": "C1-C2-C3-C4 -72°; C10-C12-C13-O14 57°; C12-C13-O14-C15 81°; C13-O14-C15-C16 179°; C16-C17-O18-H35 -180°", "energy_above_the_lowest_ev": 0.000}
{"conformer": "2", "shape": "C1-C2-C3-C4 -75°; C10-C12-C13-O14 159°; C12-C13-O14-C15 105°; C13-O14-C15-C16 178°; C16-C17-O18-H35 180°", "energy_above_the_lowest_ev": 0.035}
{"conformer": "3", "shape": "C1-C2-C3-C4 -74°; C10-C12-C13-O14 166°; C12-C13-O14-C15 179°; C13-O14-C15-C16 -179°; C16-C17-O18-H35 180°", "energy_above_the_lowest_ev": 0.044}
{"conformer": "4", "shape": "C1-C2-C3-C4 -164°; C10-C12-C13-O14 84°; C12-C13-O14-C15 77°; C13-O14-C15-C16 -180°; C16-C17-O18-H35 180°", "energy_above_the_lowest_ev": 0.051}
{"conformer": "5", "shape": "C1-C2-C3-C4 -175°; C10-C12-C13-O14 -58°; C12-C13-O14-C15 178°; C13-O14-C15-C16 -176°; C16-C17-O18-H35 180°", "energy_above_the_lowest_ev": 0.059}